**Conformers, calculated (isolated molecules, atoms numbered as in the SMILES, hydrogens last, ±0.4 kJ/mol)**

**O=C(/C=C/[C@@H](O)B(O)O)CF**

{"conformer": "1", "shape": "O1-C2-C3-C4 169°; C3-C4-C5-O6 133°; C4-C5-O6-H15 -60°; C4-C5-B7-O8 60°; C5-B7-O8-H16 180°; hydrogen bond O9-H···O6 2.12 Å", "energy_above_the_lowest_kj_per_mol": 0.0}
{"conformer": "2", "shape": "O1-C2-C3-C4 4°; C3-C4-C5-O6 140°; C4-C5-O6-H15 -57°; C4-C5-B7-O8 62°; C5-B7-O8-H16 180°; hydrogen bond O9-H···O6 2.12 Å", "energy_above_the_lowest_kj_per_mol": 0.9}
{"conformer": "3", "shape": "O1-C2-C3-C4 -3°; C3-C4-C5-O6 143°; C4-C5-O6-H15 138°; C4-C5-B7-O8 42°; C5-B7-O8-H16 -7°; hydrogen bond O6-H···O9 2.17 Å", "energy_above_the_lowest_kj_per_mol": 2.5}

**O=C(/C=C/[C@@H](O)B(O)O)OC(F)(F)F**

{"conformer": "1", "shape": "O1-C2-C3-C4 178°; C3-C4-C5-O6 -8°; C4-C5-O6-H18 -64°; C4-C5-B7-O8 55°; C5-B7-O8-H19 180°; hydrogen bond O9-H···O6 2.15 Å", "energy_above_the_lowest_kj_per_mol": 0.0}
{"conformer": "2", "shape": "O1-C2-C3-C4 2°; C3-C4-C5-O6 141°; C4-C5-O6-H18 -64°; C4-C5-B7-O8 48°; C5-B7-O8-H19 -6°; hydrogen bond O9-H···O6 2.13 Å", "energy_above_the_lowest_kj_per_mol": 16.0}
{"conformer": "3", "shape": "O1-C2-C3-C4 -177°; C3-C4-C5-O6 142°; C4-C5-O6-H18 -66°; C4-C5-B7-O8 -133°; C5-B7-O8-H19 3°; hydrogen bond O8-H···O6 2.13 Å", "energy_above_the_lowest_kj_per_mol": 16.9}
{"conformer": "4", "shape": "O1-C2-C3-C4 -179°; C3-C4-C5-O6 146°; C4-C5-O6-H18 123°; C4-C5-B7-O8 62°; C5-B7-O8-H19 -180°; hydrogen bond O6-H···O9 2.14 Å", "energy_above_the_lowest_kj_per_mol": 29.5}

**O=C(/C=C/[C@@H](O)B(O)O)c1ccc(F)cc1**

{"conformer": "1", "shape": "O1-C2-C3-C4 16°; C3-C4-C5-O6 142°; C4-C5-O6-H20 -56°; C4-C5-B7-O8 -118°; C5-B7-O8-H21 0°; hydrogen bond O8-H···O6 2.12 Å", "energy_above_the_lowest_kj_per_mol": 0.0}
{"conformer": "2", "shape": "O1-C2-C3-C4 148°; C3-C4-C5-O6 129°; C4-C5-O6-H20 -60°; C4-C5-B7-O8 54°; C5-B7-O8-H21 179°; hydrogen bond O9-H···O6 2.12 Å", "energy_above_the_lowest_kj_per_mol": 2.0}
{"conformer": "3", "shape": "O1-C2-C3-C4 -8°; C3-C4-C5-O6 139°; C4-C5-O6-H20 -62°; C4-C5-B7-O8 -135°; C5-B7-O8-H21 3°; hydrogen bond O8-H···O6 2.14 Å", "energy_above_the_lowest_kj_per_mol": 8.8}
{"conformer": "4", "shape": "O1-C2-C3-C4 5°; C3-C4-C5-O6 137°; C4-C5-O6-H20 -60°; C4-C5-B7-O8 48°; C5-B7-O8-H21 -7°; hydrogen bond O9-H···O6 2.13 Å", "energy_above_the_lowest_kj_per_mol": 8.9}
{"conformer": "5", "shape": "O1-C2-C3-C4 14°; C3-C4-C5-O6 150°; C4-C5-O6-H20 109°; C4-C5-B7-O8 -109°; C5-B7-O8-H21 180°; hydrogen bond O6-H···O8 2.17 Å", "energy_above_the_lowest_kj_per_mol": 25.7}

**O=C(/C=C/[C@@H](O)Br)C(F)(F)F**

{"conformer": "1", "shape": "O1-C2-C3-C4 2°; C3-C4-C5-O6 -2°; C4-C5-O6-H15 -178°; O1-C2-C8-F9 -121°", "energy_above_the_lowest_kj_per_mol": 0.0}
{"conformer": "2", "shape": "O1-C2-C3-C4 -179°; C3-C4-C5-O6 -3°; C4-C5-O6-H15 -179°; O1-C2-C8-F9 119°", "energy_above_the_lowest_kj_per_mol": 2.3}
{"conformer": "3", "shape": "O1-C2-C3-C4 -1°; C3-C4-C5-O6 135°; C4-C5-O6-H15 179°; O1-C2-C8-F9 120°", "energy_above_the_lowest_kj_per_mol": 4.5}
{"conformer": "4", "shape": "O1-C2-C3-C4 179°; C3-C4-C5-O6 134°; C4-C5-O6-H15 -180°; O1-C2-C8-F9 121°", "energy_above_the_lowest_kj_per_mol": 5.8}

**O=C(/C=C\[C@@H](O)Br)C(F)(F)F**

{"conformer": "1", "shape": "O1-C2-C3-C4 -2°; C3-C4-C5-O6 -26°; C4-C5-O6-H15 45°; O1-C2-C8-F9 2°; hydrogen bond O6-H···O1 1.73 Å", "energy_above_the_lowest_kj_per_mol": 0.0}
{"conformer": "2", "shape": "O1-C2-C3-C4 6°; C3-C4-C5-O6 147°; C4-C5-O6-H15 -177°; O1-C2-C8-F9 -1°", "energy_above_the_lowest_kj_per_mol": 4.5}
{"conformer": "3", "shape": "O1-C2-C3-C4 -16°; C3-C4-C5-O6 81°; C4-C5-O6-H15 -85°; O1-C2-C8-F9 123°; hydrogen bond O6-H···O1 2.18 Å", "energy_above_the_lowest_kj_per_mol": 18.8}